# Computed enthalpies of isomers (isolated molecules, 298.15 K)

## C7H11NO4S (±0.2 kcal/mol)

isomer: relative enthalpy (kcal/mol)
C=CO[C@@H](/C=C/C(N)=O)S(C)(=O)=O: 0.0
C=CO[C@@H](/C=C\C(N)=O)S(C)(=O)=O: 0.2

## C3H7FO4S (±0.4 kcal/mol)

CS(=O)(=O)CC(O)(O)F: 0.0
CS(=O)(=O)C(O)(O)CF: 19.2
COS(=O)(=O)OCCF: 24.0

## C13H26N4O4S2 (±1 kcal/mol)

CN[C@@H]1CS[C@@H](C(=O)O)[C@H](S(=O)(=O)CN(C)[C@@H]2CN(C)CN2)C1: 0.0
CC[C@@H]1C[C@@]2(O)[C@](S(N)(=O)=O)(CC[C@]2(N)SC)N(C)[C@@H]1/C=N/O: 17.4

## C10H20NP (±0.2 kcal/mol)

C=C[C@@H]1CCCC[C@H](P(C)C)N1: 0.0
C=C[C@@H]1CCCC[C@@H](P(C)C)N1: 0.2